One bond to hydrogen stretched or pressed, calculated positions (Å) and forces (kcal/mol/Å, ±0.2). Atoms in the order of the SMILES, hydrogens last

molecule                         bond     relaxed length (Å)  length (Å)  force on H, away from its neighbour (kcal/mol/Å)  energy above the relaxed shape (kcal/mol)
C=CCC(=O)O[C@H](C=C)[Si](C)(C)C  C7–H19   1.092               0.961       145.4                                             8.4
COCC(=O)CC(=O)c1ccc(OC)cc1       C3–H21   1.094               1.006       83.3                                              3.3
C=C/C=C(/C(=O)COC)C(=O)OC        C1–H14   1.079               0.992       91.3                                              3.6
CC(C)(C)NC(=O)N[SiH3]            C4–H18   1.087               0.956       149.1                                             8.5
COC(=O)[SiH2]OCC1CC1             Si5–H14  1.468               1.350       66.6                                              3.6
NC/C=C/CC(F)F                    C5–H16   1.091               1.309       -89.8                                             12.0

## C=CCC(=O)O[C@H](C=C)[Si](C)(C)C

{"atoms": ["C", "C", "C", "C", "O", "O", "C", "C", "C", "Si", "C", "C", "C", "H", "H", "H", "H", "H", "H", "H", "H", "H", "H", "H", "H", "H", "H", "H", "H", "H", "H"],
 "positions": [[-3.195, -2.099, 1.134], [-1.98, -2.64, 1.085], [-0.83, -2.187, 1.939], [0.287, -1.696, 1.049], [0.963, -2.414, 0.357], [0.393, -0.359, 1.096], [1.368, 0.244, 0.208], [2.105, 1.312, 0.938], [1.813, 1.781, 2.151], [0.419, 0.905, -1.31], [-0.466, -0.528, -2.108], [1.666, 1.658, -2.477], [-0.802, 2.18, -0.713], [-3.424, -1.291, 1.817], [-3.99, -2.454, 0.495], [-1.767, -3.442, 0.39], [-1.144, -1.4, 2.62], [-0.436, -3.027, 2.51], [1.98, -0.439, -0.078], [2.938, 1.734, 0.387], [2.403, 2.571, 2.59], [0.99, 1.383, 2.725], [-0.995, -0.199, -3.004], [0.23, -1.318, -2.391], [-1.202, -0.96, -1.428], [2.428, 0.931, -2.766], [1.177, 2.004, -3.389], [2.169, 2.514, -2.026], [-1.379, 2.585, -1.546], [-0.298, 3.008, -0.213], [-1.502, 1.735, -0.006]],
 "forces": [[-0.1, 0.1, 0.0], [0.1, 0.8, 0.6], [-0.1, -0.2, -0.5], [-0.1, 0.9, 0.4], [0.8, 0.9, -0.6], [-2.9, 0.0, 1.7], [-88.2, 98.3, 41.8], [-1.4, 1.8, 1.1], [0.5, 0.3, -0.7], [-1.5, 2.1, 0.2], [-0.1, -0.6, 0.2], [0.1, 0.0, -0.5], [0.4, -0.1, -0.7], [0.0, -0.2, -0.1], [0.0, 0.1, 0.1], [0.2, -0.6, -0.4], [-0.1, 0.1, 0.1], [0.0, -0.2, 0.1], [92.4, -103.5, -43.4], [0.3, 0.1, 0.0], [0.1, -0.2, 0.2], [-0.2, -0.1, -0.1], [0.1, 0.2, -0.2], [0.0, 0.1, 0.0], [0.1, 0.1, 0.0], [-0.1, 0.1, 0.0], [0.0, -0.1, 0.1], [0.0, 0.0, 0.1], [0.0, 0.0, 0.1], [0.0, -0.1, -0.1], [-0.2, -0.1, 0.3]]}

## COCC(=O)CC(=O)c1ccc(OC)cc1

{"atoms": ["C", "O", "C", "C", "O", "C", "C", "O", "C", "C", "C", "C", "O", "C", "C", "C", "H", "H", "H", "H", "H", "H", "H", "H", "H", "H", "H", "H", "H", "H"],
 "positions": [[0.228, -3.632, 1.951], [1.068, -2.522, 1.721], [1.583, -2.002, 2.923], [2.202, -0.644, 2.667], [2.975, -0.163, 3.461], [1.796, 0.062, 1.396], [0.302, 0.333, 1.379], [-0.358, 0.193, 2.391], [-0.316, 0.799, 0.114], [0.413, 0.988, -1.054], [-0.199, 1.434, -2.224], [-1.566, 1.693, -2.22], [-2.264, 2.129, -3.295], [-1.539, 2.348, -4.491], [-2.312, 1.508, -1.049], [-1.692, 1.07, 0.1], [-0.132, -3.969, 0.985], [-0.621, -3.349, 2.578], [0.774, -4.445, 2.437], [0.785, -1.853, 3.659], [2.282, -2.606, 3.321], [2.342, 1.004, 1.333], [2.061, -0.561, 0.542], [1.476, 0.794, -1.072], [0.394, 1.569, -3.114], [-1.091, 1.422, -4.854], [-0.762, 3.099, -4.347], [-2.263, 2.709, -5.214], [-3.371, 1.718, -1.075], [-2.254, 0.927, 1.012]],
 "forces": [[1.0, 0.0, 0.6], [-1.1, -0.3, -2.2], [-54.3, 48.6, -29.1], [-1.7, 0.9, 0.0], [0.1, -0.6, -0.2], [0.4, 0.2, -0.6], [-0.3, -0.2, 0.7], [0.1, 0.3, -0.4], [-0.4, 0.3, -0.7], [-0.4, 0.1, 0.3], [0.5, -0.3, 0.4], [-1.0, 0.4, -0.6], [0.5, -0.2, 0.8], [-1.1, 0.2, -0.5], [-0.3, 0.3, -0.4], [0.4, -0.5, 0.7], [-0.2, -0.3, -0.5], [-0.3, 0.0, 0.2], [-0.5, 0.0, -0.1], [-1.2, 1.4, -0.6], [57.9, -50.4, 32.3], [0.0, 0.1, 0.0], [0.0, 0.1, 0.1], [0.3, -0.1, -0.2], [0.2, 0.2, -0.3], [0.2, -0.1, 0.0], [0.4, 0.3, 0.1], [0.4, -0.3, 0.2], [0.1, 0.0, 0.0], [0.0, 0.0, -0.1]]}

## C=C/C=C(/C(=O)COC)C(=O)OC

{"atoms": ["C", "C", "C", "C", "C", "O", "C", "O", "C", "C", "O", "O", "C", "H", "H", "H", "H", "H", "H", "H", "H", "H", "H", "H", "H"],
 "positions": [[2.361, -2.654, 2.127], [1.72, -1.552, 1.712], [1.26, -1.429, 0.345], [0.614, -0.378, -0.2], [0.208, -0.473, -1.634], [0.753, -1.233, -2.408], [-0.961, 0.384, -2.102], [-1.868, 0.692, -1.072], [-2.659, -0.423, -0.706], [0.289, 0.845, 0.579], [-0.098, 0.873, 1.721], [0.528, 1.944, -0.153], [0.13, 3.167, 0.476], [2.68, -2.746, 3.062], [2.549, -3.477, 1.45], [1.523, -0.739, 2.395], [1.467, -2.261, -0.321], [-0.564, 1.327, -2.473], [-1.446, -0.146, -2.926], [-2.043, -1.251, -0.342], [-3.318, -0.097, 0.091], [-3.255, -0.769, -1.555], [0.7, 3.329, 1.387], [0.336, 3.947, -0.249], [-0.931, 3.129, 0.713]],
 "forces": [[-28.3, 8.0, -83.6], [0.2, -1.1, -1.5], [-0.1, 0.2, 0.3], [0.1, -0.1, -0.7], [0.2, -0.4, -1.3], [-0.3, 0.6, 1.0], [-0.2, -0.6, 0.2], [0.0, 0.2, 0.2], [0.0, -0.5, -0.9], [-0.2, 0.4, -0.1], [0.0, -0.2, 0.4], [0.0, 0.1, 0.3], [0.2, 0.6, -0.9], [29.2, -8.3, 86.1], [-0.7, 0.8, -1.1], [-0.1, 0.1, 0.0], [-0.2, 0.0, 0.1], [0.2, 0.2, -0.1], [0.1, 0.0, 0.1], [-0.1, 0.3, 0.0], [-0.1, 0.2, 0.5], [0.3, 0.0, 0.3], [-0.1, -0.1, 0.1], [-0.1, -0.5, 0.6], [0.1, 0.0, -0.1]]}

## CC(C)(C)NC(=O)N[SiH3]

{"atoms": ["C", "C", "C", "C", "N", "C", "O", "N", "Si", "H", "H", "H", "H", "H", "H", "H", "H", "H", "H", "H", "H", "H", "H"],
 "positions": [[-0.163, -2.566, -0.429], [0.491, -1.218, -0.161], [1.226, -1.254, 1.177], [1.456, -0.881, -1.294], [-0.604, -0.238, -0.122], [-0.436, 1.09, 0.112], [0.654, 1.638, 0.233], [-1.578, 1.856, 0.206], [-1.349, 3.565, 0.448], [0.598, -3.344, -0.468], [-0.867, -2.824, 0.364], [-0.691, -2.558, -1.383], [1.652, -0.28, 1.402], [2.03, -1.99, 1.137], [0.542, -1.535, 1.978], [0.928, -0.872, -2.247], [2.242, -1.635, -1.339], [1.854, -0.023, -1.152], [-1.538, -0.604, -0.081], [-2.475, 1.428, 0.054], [-2.727, 4.094, 0.488], [-0.62, 4.188, -0.665], [-0.679, 3.849, 1.725]],
 "forces": [[0.1, -0.3, 1.2], [-1.2, -2.7, -0.6], [0.1, 0.0, -0.4], [-59.6, -127.3, -20.7], [0.3, 0.2, -0.3], [-1.0, 0.3, 0.4], [0.8, -0.7, -0.7], [0.1, -0.6, -0.3], [-0.1, -0.1, 0.2], [-0.1, 0.1, -0.1], [0.0, 0.0, -0.1], [-0.3, 0.1, -0.4], [0.2, 0.3, 0.1], [0.0, -0.1, 0.1], [-0.1, 0.1, 0.1], [-0.8, -1.9, -0.4], [-1.0, -1.5, -0.5], [62.2, 133.7, 22.3], [0.1, 0.1, 0.0], [0.3, 0.2, 0.1], [0.0, 0.0, 0.0], [0.0, 0.1, 0.0], [-0.1, 0.0, 0.0]]}

## COC(=O)[SiH2]OCC1CC1

{"atoms": ["C", "O", "C", "O", "Si", "O", "C", "C", "C", "C", "H", "H", "H", "H", "H", "H", "H", "H", "H", "H", "H", "H"],
 "positions": [[0.74, 3.427, 1.669], [1.455, 2.245, 1.277], [0.843, 1.492, 0.342], [-0.227, 1.789, -0.141], [1.842, -0.083, -0.089], [1.289, -0.722, -1.471], [-0.048, -1.122, -1.773], [-0.619, -2.052, -0.75], [-1.307, -1.481, 0.461], [-2.113, -2.136, -0.626], [1.352, 3.899, 2.427], [-0.235, 3.162, 2.069], [0.606, 4.085, 0.814], [3.13, 0.259, -0.306], [1.733, -0.976, 1.079], [-0.677, -0.232, -1.855], [0.001, -1.606, -2.748], [-0.067, -2.971, -0.606], [-1.367, -0.405, 0.536], [-1.195, -2.008, 1.397], [-2.699, -1.491, -1.263], [-2.549, -3.103, -0.428]],
 "forces": [[0.0, -0.3, -0.3], [-0.4, 0.7, 0.4], [-1.0, -0.7, -0.4], [0.4, 0.4, 0.2], [-60.9, -16.3, 10.9], [-1.7, -0.8, -1.1], [0.6, 0.5, 0.2], [0.3, -0.3, 0.0], [-0.1, -0.6, 0.4], [0.1, 0.1, 0.4], [0.2, 0.2, 0.2], [0.2, 0.0, 0.0], [0.0, -0.1, 0.1], [63.5, 17.0, -10.7], [-0.8, -0.3, 0.6], [0.1, -0.2, 0.1], [-0.1, 0.0, -0.1], [-0.1, 0.1, -0.1], [0.0, 0.2, 0.0], [0.0, 0.3, -0.4], [-0.1, -0.1, -0.2], [0.1, 0.1, 0.0]]}

## NC/C=C/CC(F)F

{"atoms": ["N", "C", "C", "C", "C", "C", "F", "F", "H", "H", "H", "H", "H", "H", "H", "H", "H"],
 "positions": [[1.758, 0.249, 2.362], [1.967, 0.263, 0.913], [0.698, 0.662, 0.231], [0.082, -0.079, -0.689], [-1.198, 0.318, -1.358], [-2.312, -0.645, -1.042], [-2.005, -1.885, -1.513], [-3.455, -0.257, -1.668], [2.629, 0.071, 2.843], [1.124, -0.499, 2.61], [2.313, -0.69, 0.501], [2.738, 1.007, 0.705], [0.27, 1.611, 0.54], [0.511, -1.031, -0.981], [-1.508, 1.31, -1.032], [-1.069, 0.335, -2.661], [-2.525, -0.737, 0.023]],
 "forces": [[-0.1, -0.2, -0.7], [-0.7, 0.3, 1.1], [-0.5, 1.0, 0.0], [-1.1, 0.3, -4.9], [10.5, 0.0, -74.3], [0.7, -0.4, -8.6], [-0.5, -0.1, 1.3], [-0.3, -0.2, 1.0], [0.4, -0.1, 0.2], [0.0, 0.0, 0.1], [0.2, -0.4, -0.2], [0.0, 0.1, -0.3], [0.2, 0.0, -0.1], [-0.2, -0.5, 0.1], [0.3, 0.6, -4.0], [-9.8, -1.2, 89.3], [0.9, 0.8, 0.1]]}